## Conformers of C[C@@H](Cc1ccncc1)OC(=O)C[Si](C)(C)C, calculated (gas phase, atoms numbered as in the SMILES, hydrogens last, ±0.4 kJ/mol)

conformer: shape | relative energy (kJ/mol)
- 1: C1-C2-C3-C4 -72°; C2-C3-C4-C5 107°; C1-C2-O10-C11 156°; C2-O10-C11-O12 1°; O10-C11-C13-Si14 95° | 0.0
- 2: C1-C2-C3-C4 -74°; C2-C3-C4-C5 106°; C1-C2-O10-C11 159°; C2-O10-C11-O12 -1°; O10-C11-C13-Si14 -84° | 0.0
- 3: C1-C2-C3-C4 -176°; C2-C3-C4-C5 85°; C1-C2-O10-C11 84°; C2-O10-C11-O12 0°; O10-C11-C13-Si14 94° | 1.5
- 4: C1-C2-C3-C4 58°; C2-C3-C4-C5 -97°; C1-C2-O10-C11 78°; C2-O10-C11-O12 1°; O10-C11-C13-Si14 89° | 1.7
- 5: C1-C2-C3-C4 -67°; C2-C3-C4-C5 105°; C1-C2-O10-C11 82°; C2-O10-C11-O12 1°; O10-C11-C13-Si14 92° | 3.0